## Bond dissociation enthalpy by substituent (computed, gas phase, 298.15 K, ±2 kJ/mol)

| substituent | molecule | product | bond dissociation enthalpy (kJ/mol) |
| --- | --- | --- | --- |
| H | 1-methylthionaphthalene, CSc1cccc2ccccc12 | CSc1cccc2c[c]ccc12 + [H] | 472 |
| isopropyl | CSc1cccc2ccc(C(C)C)cc12 | CSc1cccc2c[c]c(C(C)C)cc12 + [H] | 469 |
| methoxycarbonyl | COC(=O)c1ccc2cccc(SC)c2c1 | COC(=O)c1[c]cc2cccc(SC)c2c1 + [H] | 478 |
| carboxy | CSc1cccc2ccc(C(=O)O)cc12 | CSc1cccc2c[c]c(C(=O)O)cc12 + [H] | 479 |
| trifluoromethyl | CSc1cccc2ccc(C(F)(F)F)cc12 | CSc1cccc2c[c]c(C(F)(F)F)cc12 + [H] | 478 |
| aminomethyl | CSc1cccc2ccc(CN)cc12 | CSc1cccc2c[c]c(CN)cc12 + [H] | 472 |
| methylsulfonyl | CSc1cccc2ccc(S(C)(=O)=O)cc12 | CSc1cccc2c[c]c(S(C)(=O)=O)cc12 + [H] | 480 |
| vinyl | C=Cc1ccc2cccc(SC)c2c1 | C=Cc1[c]cc2cccc(SC)c2c1 + [H] | 470 |
| acetyl | CSc1cccc2ccc(C(C)=O)cc12 | CSc1cccc2c[c]c(C(C)=O)cc12 + [H] | 473 |
| chloro | CSc1cccc2ccc(Cl)cc12 | CSc1cccc2c[c]c(Cl)cc12 + [H] | 480 |
| tert-butyl | CSc1cccc2ccc(C(C)(C)C)cc12 | CSc1cccc2c[c]c(C(C)(C)C)cc12 + [H] | 466 |
| hydroxy | CSc1cccc2ccc(O)cc12 | CSc1cccc2c[c]c(O)cc12 + [H] | 477 |
| amino | CSc1cccc2ccc(N)cc12 | CSc1cccc2c[c]c(N)cc12 + [H] | 474 |
| mercapto | CSc1cccc2ccc(S)cc12 | CSc1cccc2c[c]c(S)cc12 + [H] | 473 |
| dimethylamino | CSc1cccc2ccc(N(C)C)cc12 | CSc1cccc2c[c]c(N(C)C)cc12 + [H] | 465 |
| hydroxymethyl | CSc1cccc2ccc(CO)cc12 | CSc1cccc2c[c]c(CO)cc12 + [H] | 473 |
| acetoxy | CSc1cccc2ccc(OC(C)=O)cc12 | CSc1cccc2c[c]c(OC(C)=O)cc12 + [H] | 480 |
| acetamido | CSc1cccc2ccc(NC(C)=O)cc12 | CSc1cccc2c[c]c(NC(C)=O)cc12 + [H] | 473 |
| carbamoyl | CSc1cccc2ccc(C(N)=O)cc12 | CSc1cccc2c[c]c(C(N)=O)cc12 + [H] | 468 |
| ethynyl | C#Cc1ccc2cccc(SC)c2c1 | C#Cc1[c]cc2cccc(SC)c2c1 + [H] | 478 |

| substituent | molecule | product | bond dissociation enthalpy (kJ/mol) |
| --- | --- | --- | --- |
| acetoxy | CC(=O)OCOC(=O)C(O)OC(C)=O | CC(=O)O[CH]C(=O)OCOC(C)=O + [OH] | 387 |
| amino | CC(=O)OC(O)C(=O)OCN | CC(=O)O[CH]C(=O)OCN + [OH] | 390 |
| hydroxymethyl | CC(=O)OC(O)C(=O)OCCO | CC(=O)O[CH]C(=O)OCCO + [OH] | 394 |
| mercapto | CC(=O)OC(O)C(=O)OCS | CC(=O)O[CH]C(=O)OCS + [OH] | 385 |
| methylthio | CSCOC(=O)C(O)OC(C)=O | CSCOC(=O)[CH]OC(C)=O + [OH] | 388 |
| methoxy | COCOC(=O)C(O)OC(C)=O | COCOC(=O)[CH]OC(C)=O + [OH] | 389 |
| bromo | CC(=O)OC(O)C(=O)OCBr | CC(=O)O[CH]C(=O)OCBr + [OH] | 391 |
| phenyl | CC(=O)OC(O)C(=O)OCc1ccccc1 | CC(=O)O[CH]C(=O)OCc1ccccc1 + [OH] | 389 |
| methyl | CCOC(=O)C(O)OC(C)=O | CCOC(=O)[CH]OC(C)=O + [OH] | 391 |
| methoxycarbonyl | COC(=O)COC(=O)C(O)OC(C)=O | COC(=O)COC(=O)[CH]OC(C)=O + [OH] | 385 |
| carbamoyl | CC(=O)OC(O)C(=O)OCC(N)=O | CC(=O)O[CH]C(=O)OCC(N)=O + [OH] | 396 |
| benzyl | CC(=O)OC(O)C(=O)OCCc1ccccc1 | CC(=O)O[CH]C(=O)OCCc1ccccc1 + [OH] | 392 |
| acetamido | CC(=O)NCOC(=O)C(O)OC(C)=O | CC(=O)NCOC(=O)[CH]OC(C)=O + [OH] | 390 |
| trifluoromethyl | CC(=O)OC(O)C(=O)OCC(F)(F)F | CC(=O)O[CH]C(=O)OCC(F)(F)F + [OH] | 385 |
| methylsulfonyl | CC(=O)OC(O)C(=O)OCS(C)(=O)=O | CC(=O)O[CH]C(=O)OCS(C)(=O)=O + [OH] | 391 |
| carboxy | CC(=O)OC(O)C(=O)OCC(=O)O | CC(=O)O[CH]C(=O)OCC(=O)O + [OH] | 401 |
| acetyl | CC(=O)COC(=O)C(O)OC(C)=O | CC(=O)COC(=O)[CH]OC(C)=O + [OH] | 387 |
| formyl | CC(=O)OC(O)C(=O)OCC=O | CC(=O)O[CH]C(=O)OCC=O + [OH] | 387 |
| ethynyl | C#CCOC(=O)C(O)OC(C)=O | C#CCOC(=O)[CH]OC(C)=O + [OH] | 389 |
| fluoro | CC(=O)OC(O)C(=O)OCF | CC(=O)O[CH]C(=O)OCF + [OH] | 383 |

| substituent | molecule | product | bond dissociation enthalpy (kJ/mol) |
| --- | --- | --- | --- |
| bromo | NCc1cscc1Br | NCc1cs[c]c1Br + [H] | 498 |
| acetoxy | CC(=O)Oc1cscc1CN | CC(=O)Oc1[c]scc1CN + [H] | 493 |
| acetamido | CC(=O)Nc1cscc1CN | CC(=O)Nc1[c]scc1CN + [H] | 495 |
| phenyl | NCc1cscc1-c1ccccc1 | NCc1cs[c]c1-c1ccccc1 + [H] | 493 |
| amino | NCc1cscc1N | NCc1cs[c]c1N + [H] | 495 |
| formyl | NCc1cscc1C=O | NCc1cs[c]c1C=O + [H] | 494 |
| hydroxymethyl | NCc1cscc1CO | NCc1cs[c]c1CO + [H] | 493 |
| methylsulfonyl | CS(=O)(=O)c1cscc1CN | CS(=O)(=O)c1[c]scc1CN + [H] | 501 |
| tert-butyl | CC(C)(C)c1cscc1CN | CC(C)(C)c1[c]scc1CN + [H] | 486 |
| vinyl | C=Cc1cscc1CN | C=Cc1[c]scc1CN + [H] | 492 |
| fluoro | NCc1cscc1F | NCc1cs[c]c1F + [H] | 502 |
| ethyl | CCc1cscc1CN | CCc1[c]scc1CN + [H] | 491 |
| trifluoromethyl | NCc1cscc1C(F)(F)F | NCc1cs[c]c1C(F)(F)F + [H] | 498 |
| H | NCc1ccsc1 | NCc1c[c]sc1 + [H] | 491 |
| methoxy | COc1cscc1CN | COc1[c]scc1CN + [H] | 495 |
| methyl | Cc1cscc1CN | Cc1[c]scc1CN + [H] | 491 |
| chloro | NCc1cscc1Cl | NCc1cs[c]c1Cl + [H] | 499 |
| mercapto | NCc1cscc1S | NCc1cs[c]c1S + [H] | 496 |
| nitro | NCc1cscc1[N+](=O)[O-] | NCc1cs[c]c1[N+](=O)[O-] + [H] | 503 |
| methylthio | CSc1cscc1CN | CSc1[c]scc1CN + [H] | 495 |